Computed bonds broken and formed (isolated molecules, 298.15 K, bond dissociation enthalpies in kcal/mol, from a machine-learned potential, ±0.6 kcal/mol):

CSCOC(=O)c1cccc(N)c1 + O -> CSCOC(=O)O + Nc1ccccc1: ΔH 2.9 kcal/mol
  broken: C-C in CSCOC(=O)c1cccc(N)c1 107.5, O-H in O 118.6
  formed: C-O in CSCOC(=O)O 110.8, C-H in Nc1ccccc1 112.4

CC(=O)c1ccncc1CN + Cl -> NCc1cnccc1C(=O)CCl + [H][H]: ΔH 20.2 kcal/mol
  broken: C-H in CC(=O)c1ccncc1CN 97.2, Cl-H in Cl 103.0
  formed: C-Cl in NCc1cnccc1C(=O)CCl 75.9, H-H in [H][H] 104.1